Conformers of N#CCCCCc1cccs1, computed (gas phase, atoms numbered as in the SMILES, hydrogens last, ±0.1 kcal/mol)

conformer,shape,ΔE (kcal/mol)
1,C2-C3-C4-C5 56°; C3-C4-C5-C6 62°; C4-C5-C6-C7 58°; C5-C6-C7-C8 69°,0.00
2,C2-C3-C4-C5 179°; C3-C4-C5-C6 179°; C4-C5-C6-C7 -61°; C5-C6-C7-C8 113°,0.11
3,C2-C3-C4-C5 -61°; C3-C4-C5-C6 179°; C4-C5-C6-C7 63°; C5-C6-C7-C8 72°,0.17
4,C2-C3-C4-C5 72°; C3-C4-C5-C6 -74°; C4-C5-C6-C7 -59°; C5-C6-C7-C8 113°,0.20
5,C2-C3-C4-C5 62°; C3-C4-C5-C6 180°; C4-C5-C6-C7 62°; C5-C6-C7-C8 68°,0.34